One bond to hydrogen stretched or pressed: computed positions (Å) and forces (kJ/mol/Å, ±0.9); atoms in the order of the SMILES, hydrogens last

molecule                            bond     relaxed length (Å)  length (Å)  force on H, away from its neighbour (kJ/mol/Å)  energy above the relaxed shape (kJ/mol)
CC#C[C@H]1C(=O)N[C@@H]1[C@@H]1CO1   C10–H20  1.082               1.298       -391.3                                          51.9
NCC(O)(O)c1ccccc1                   O4–H16   0.961               0.883       501.5                                           17.7
NC(=O)C[C@H](F)C1CCC1               C9–H20   1.088               1.416       -428.7                                          95.0
C[Si](C)(C)[C@H]1CC[C@@H]1c1ccncc1  C3–H20   1.091               0.959       614.9                                           35.4
CC(=O)SCCl                          C5–H10   1.084               1.410       -440.2                                          97.1
C=C[C@H](CF)C[C@H](C=C)C(N)=O       C9–H23   1.082               1.190       -265.1                                          15.7
CC(=O)O/C=C\[C@H](O)c1ccc(N)cc1     C1–H18   1.088               1.413       -442.0                                          96.9

CC#C[C@H]1C(=O)N[C@@H]1[C@@H]1CO1

atom x y z Fx Fy Fz
C1 -0.716 2.823 2.587 -1.6 -0.4 -3.0
C2 -0.751 1.852 1.496 -0.4 3.0 3.7
C3 -0.795 1.054 0.593 0.3 -0.8 -0.2
C4 -0.829 0.110 -0.503 -0.4 -1.7 0.5
C5 -0.812 0.693 -1.944 -1.4 -0.2 -1.9
O6 -1.488 1.465 -2.562 0.5 0.4 0.7
N7 0.303 -0.038 -2.252 0.3 -0.6 0.6
C8 0.512 -0.573 -0.906 -1.1 3.1 -3.2
C9 0.548 -2.062 -0.821 1.5 10.0 10.9
C10 1.253 -2.725 0.273 172.5 205.3 219.7
O11 1.831 -2.657 -1.034 -1.4 -5.4 24.1
H12 -1.551 2.667 3.266 0.2 0.1 -0.5
H13 0.207 2.730 3.155 1.2 0.1 0.3
H14 -0.777 3.837 2.196 0.3 -1.3 0.6
H15 -1.640 -0.611 -0.387 0.1 0.4 -0.4
H16 0.908 -0.005 -3.055 0.0 0.5 -0.1
H17 1.375 -0.143 -0.398 1.0 -1.4 1.4
H18 -0.269 -2.582 -1.311 -1.4 0.4 0.7
H19 0.942 -3.714 0.584 12.0 8.7 13.6
H20 1.847 -2.000 1.171 -182.2 -220.1 -267.4

NCC(O)(O)c1ccccc1

atom x y z Fx Fy Fz
N1 0.095 1.101 3.063 -1.8 0.7 -2.2
C2 0.182 0.146 1.963 0.3 -1.2 -2.0
C3 0.078 0.930 0.656 -0.1 -7.5 9.2
O4 1.276 1.687 0.597 46.0 -326.5 365.3
O5 -1.031 1.775 0.702 3.0 0.5 -0.3
C6 -0.054 0.008 -0.536 1.9 2.2 0.7
C7 -1.308 -0.324 -1.045 -0.3 1.7 0.4
C8 -1.417 -1.210 -2.110 -2.4 -2.5 -2.0
C9 -0.277 -1.778 -2.670 0.2 1.8 1.9
C10 0.975 -1.453 -2.160 2.6 -0.9 -2.2
C11 1.087 -0.563 -1.098 -2.4 -1.5 -0.1
H12 -0.088 0.635 3.938 -0.2 -1.2 2.0
H13 0.966 1.606 3.152 1.6 0.9 0.1
H14 -0.665 -0.534 2.018 -0.5 -0.5 0.3
H15 1.104 -0.442 1.943 -1.1 0.6 -0.3
H16 1.178 2.268 -0.061 -48.7 332.7 -372.2
H17 -1.066 2.072 1.625 0.2 0.1 -0.2
H18 -2.188 0.128 -0.613 0.5 -0.3 -0.2
H19 -2.393 -1.456 -2.506 1.8 0.7 0.8
H20 -0.364 -2.464 -3.500 -0.3 -0.8 -0.3
H21 1.865 -1.887 -2.594 -1.6 0.7 1.1
H22 2.058 -0.298 -0.706 1.5 0.2 0.1

NC(=O)C[C@H](F)C1CCC1

atom x y z Fx Fy Fz
N1 1.900 -1.306 1.989 -5.0 2.5 2.3
C2 2.127 -0.433 0.972 4.3 -2.3 -2.8
O3 2.917 -0.661 0.074 -3.0 1.8 2.1
C4 1.344 0.863 1.052 1.5 3.1 -0.1
C5 -0.157 0.677 0.920 -2.5 -0.7 0.4
F6 -0.636 0.043 2.082 0.5 0.4 -1.8
C7 -0.567 -0.131 -0.277 -0.7 -3.5 0.9
C8 -0.308 0.491 -1.668 2.2 -29.3 -7.4
C9 -1.661 -0.099 -2.126 50.4 -315.8 -133.7
C10 -2.066 -0.213 -0.639 11.1 -28.9 -10.1
H11 2.307 -2.220 1.906 1.3 -2.0 -0.1
H12 1.095 -1.185 2.577 3.1 -0.3 -2.2
H13 1.694 1.498 0.240 0.0 -2.0 1.3
H14 1.553 1.365 1.998 -0.5 -0.5 -0.9
H15 -0.643 1.654 0.894 -0.1 2.0 0.8
H16 -0.127 -1.129 -0.219 -1.9 2.4 -1.3
H17 0.597 0.193 -2.189 0.8 1.9 0.9
H18 -0.352 1.580 -1.618 -6.0 3.0 -3.8
H19 -2.284 0.509 -2.777 1.5 -27.4 -15.9
H20 -1.489 -1.376 -2.712 -53.6 387.5 175.5
H21 -2.616 -1.094 -0.318 -0.3 2.7 1.0
H22 -2.592 0.679 -0.300 -2.9 5.2 -5.4

C[Si](C)(C)[C@H]1CC[C@@H]1c1ccncc1

atom x y z Fx Fy Fz
C1 -0.734 0.039 2.401 0.3 -0.2 -1.2
Si2 -1.466 -0.867 0.940 -6.4 -7.8 0.1
C3 -2.961 0.069 0.313 -138.2 -551.5 143.6
C4 -1.976 -2.597 1.428 2.1 1.2 -0.1
C5 -0.179 -0.967 -0.418 -0.5 -0.7 1.0
C6 -0.519 -1.566 -1.812 -2.4 -1.7 -0.5
C7 0.413 -0.514 -2.444 -0.7 -0.5 1.0
C8 0.255 0.338 -1.162 1.7 -0.5 1.8
C9 1.411 1.126 -0.638 -0.6 2.5 -0.9
C10 1.295 2.485 -0.355 -2.0 -1.5 -0.7
C11 2.392 3.180 0.140 1.3 -0.3 1.6
N12 3.582 2.624 0.370 0.3 -1.1 -0.4
C13 3.691 1.319 0.097 -0.7 3.3 1.4
C14 2.653 0.542 -0.398 1.4 -4.5 -0.6
H15 0.146 -0.478 2.786 0.2 -0.5 -0.1
H16 -0.426 1.048 2.122 0.8 1.4 -0.1
H17 -1.455 0.121 3.216 -0.7 0.5 0.9
H18 -3.400 -0.410 -0.564 -0.9 -9.4 4.7
H19 -3.730 0.112 1.085 -1.0 -10.9 1.2
H20 -2.740 0.972 0.076 144.2 578.2 -151.5
H21 -2.385 -3.141 0.575 0.1 0.4 -0.1
H22 -1.127 -3.166 1.810 0.7 -1.1 0.5
H23 -2.740 -2.575 2.206 -0.7 -0.3 0.8
H24 0.723 -1.458 -0.038 -0.1 0.7 -0.5
H25 -1.561 -1.386 -2.083 1.7 -0.4 0.6
H26 -0.289 -2.617 -1.977 0.0 1.4 0.1
H27 0.124 -0.059 -3.389 -0.6 0.9 -1.4
H28 1.430 -0.895 -2.524 1.5 -0.2 -0.2
H29 -0.608 0.999 -1.275 -1.1 1.3 0.0
H30 0.357 3.000 -0.518 0.5 -0.1 0.0
H31 2.310 4.236 0.364 0.0 0.0 -0.6
H32 4.659 0.875 0.288 0.4 -0.3 -0.3
H33 2.821 -0.511 -0.589 -0.4 2.0 -0.1

CC(=O)SCCl

atom x y z Fx Fy Fz
C1 1.334 -0.272 1.514 0.0 4.0 -1.1
C2 0.393 0.282 0.482 1.2 7.0 4.2
O3 -0.076 1.389 0.515 6.9 -1.4 8.1
S4 0.010 -0.896 -0.810 -16.7 27.3 -9.1
C5 -1.225 0.055 -1.682 87.4 363.5 36.2
Cl6 -2.874 -0.190 -1.057 20.0 13.0 -3.6
H7 0.738 -0.733 2.300 -1.0 -0.8 2.2
H8 1.989 -1.030 1.091 0.5 -1.1 -1.1
H9 1.914 0.541 1.941 -0.6 -1.1 -0.4
H10 -0.898 1.421 -1.558 -99.9 -427.4 -33.7
H11 -1.216 -0.254 -2.721 2.1 17.0 -1.8

C=C[C@H](CF)C[C@H](C=C)C(N)=O

atom x y z Fx Fy Fz
C1 -0.459 2.744 0.831 -0.3 -2.5 1.7
C2 -1.075 1.571 0.979 0.6 1.1 1.0
C3 -1.378 0.624 -0.145 -1.4 1.2 1.2
C4 -2.882 0.543 -0.327 0.5 -0.3 -1.3
F5 -3.190 -0.284 -1.401 0.2 0.0 0.1
C6 -0.801 -0.764 0.128 -1.4 -2.2 0.9
C7 0.725 -0.768 0.201 -0.1 0.4 -0.4
C8 1.339 -0.403 -1.117 1.5 4.0 12.8
C9 2.205 0.595 -1.293 72.3 140.7 187.2
C10 1.211 -2.115 0.745 1.4 -0.7 -2.2
N11 2.443 -2.501 0.329 2.8 1.7 -2.6
O12 0.551 -2.775 1.523 -1.9 -1.0 2.2
H13 -0.129 3.081 -0.142 0.6 0.7 -0.7
H14 -0.266 3.389 1.677 -0.7 0.0 -0.7
H15 -1.386 1.253 1.970 0.0 0.2 -1.1
H16 -0.952 1.028 -1.067 0.1 0.6 -0.7
H17 -3.305 1.524 -0.536 0.5 0.6 -0.2
H18 -3.362 0.122 0.558 -0.3 -0.4 1.2
H19 -1.193 -1.152 1.070 0.9 0.6 -0.9
H20 -1.125 -1.451 -0.656 -0.6 -0.1 -0.1
H21 1.047 -0.029 0.943 0.2 0.7 -0.9
H22 1.031 -1.002 -1.970 1.9 2.8 -1.1
H23 2.549 1.277 -0.381 -77.5 -152.4 -202.6
H24 2.615 0.824 -2.267 3.2 5.5 4.5
H25 2.832 -3.342 0.715 -0.4 0.0 0.4
H26 2.988 -1.930 -0.289 -1.6 -0.8 2.1

CC(=O)O/C=C\[C@H](O)c1ccc(N)cc1

atom x y z Fx Fy Fz
C1 -4.070 -1.422 0.517 81.1 -180.8 296.5
C2 -3.689 0.015 0.693 17.2 -15.5 33.2
O3 -4.421 0.959 0.591 -5.6 -5.1 -5.3
O4 -2.364 0.113 0.990 0.3 5.4 -3.6
C5 -1.852 1.387 1.174 -5.0 -4.7 -2.5
C6 -0.573 1.540 1.491 4.2 2.1 0.6
C7 0.406 0.419 1.659 -1.1 0.9 -0.7
O8 1.276 0.811 2.717 -0.2 0.4 -0.4
C9 1.159 0.154 0.375 0.8 -1.6 -0.8
C10 0.795 -0.906 -0.451 -1.0 1.5 3.6
C11 1.455 -1.139 -1.650 -1.4 -2.9 -1.3
C12 2.506 -0.313 -2.048 3.7 2.0 -3.2
N13 3.139 -0.508 -3.279 -0.8 -0.5 1.2
C14 2.876 0.751 -1.221 1.0 -1.1 -0.7
C15 2.208 0.979 -0.028 -0.2 1.6 1.9
H16 -5.132 -1.490 0.311 1.0 -13.0 22.8
H17 -3.501 -1.849 -0.307 8.6 -15.9 23.0
H18 -3.747 -2.147 1.686 -101.1 227.3 -365.3
H19 -2.559 2.187 1.029 0.3 1.5 0.4
H20 -0.192 2.545 1.609 -0.4 -1.3 0.1
H21 -0.137 -0.489 1.931 -0.7 -0.9 0.1
H22 1.978 0.159 2.768 0.5 -0.2 0.3
H23 -0.017 -1.557 -0.152 0.4 0.1 -0.6
H24 1.159 -1.968 -2.280 0.3 0.9 0.3
H25 4.079 -0.152 -3.321 -0.6 -0.2 0.1
H26 3.092 -1.453 -3.621 0.4 0.5 -0.1
H27 3.689 1.400 -1.520 -1.5 -0.5 0.1
H28 2.509 1.803 0.605 -0.2 0.0 -0.1